**Conformers of C[S@@](=O)[C@@H](O)/C=C\C(=O)CN, calculated (isolated molecules, atoms numbered as in the SMILES, hydrogens last, machine-learned potential, ±0.4 kJ/mol)**

conformer  shape                                                                                                                        energy above the lowest (kJ/mol)
1          C1-S2-C4-O5 -71°; S2-C4-O5-H16 -36°; S2-C4-C6-C7 84°; C6-C7-C8-O9 -15°; C7-C8-C10-N11 -178°; hydrogen bond O5-H···O3 1.98 Å  0.0
2          C1-S2-C4-O5 -71°; S2-C4-O5-H16 -37°; S2-C4-C6-C7 82°; C6-C7-C8-O9 -12°; C7-C8-C10-N11 -170°; hydrogen bond O5-H···O3 1.99 Å  2.8
3          C1-S2-C4-O5 64°; S2-C4-O5-H16 81°; S2-C4-C6-C7 -94°; C6-C7-C8-O9 -3°; C7-C8-C10-N11 -179°; hydrogen bond O5-H···O9 1.69 Å    6.4
4          C1-S2-C4-O5 -71°; S2-C4-O5-H16 -36°; S2-C4-C6-C7 81°; C6-C7-C8-O9 -10°; C7-C8-C10-N11 50°; hydrogen bond O5-H···O3 1.99 Å    6.6